Calculated tautomeric equilibria (gas phase, 298.15 K, ±0.4 kcal/mol):

tautomer A: tautomer B | ΔH (A to B) (kcal/mol) | ΔG (A to B) (kcal/mol)
- C=CCC(O)C(O)C=O: CCCC(O)=C(O)C=O | -11.8 | -11.4
- C=CCC(O)C(O)C=O: C=CCC(O)C(O)=CO | 7.8 | 7.4
- C=CCC(O)C(O)C=O: CC=CC(O)C(O)C=O | -1.3 | -1.4
- C=CCC(O)C(O)C=O: CC=CC(=O)C(O)CO | -7.2 | -7.5
- C=CC(O)=CC(C)=O: C=CC(=O)C=C(C)O | 0.9 | 1.2
- C=CC(O)=CC(C)=O: C=CC(=O)CC(=C)O | 15.7 | 15.8
- C=CC(O)=CC(C)=O: C=CC(=O)CC(C)=O | 4.7 | 4.2
- C=CC(O)=CC(C)=O: C=CC(O)=CC(=C)O | 17.7 | 18.1
- C#CC(C)CCC(N)=O: C#CC(C)CCC(=N)O | 12.6 | 12.7
- C#CC(C)CCC(N)=O: C#CC(C)CC=C(N)O | 23.0 | 23.6
- NCC=C(O)CN: NC=C(O)CCN | -2.1 | -1.9
- NCC=C(O)CN: N=CC(O)CCN | 0.6 | 0.4
- NCC=C(O)CN: NCCC(=O)CN | -7.7 | -8.8